## Calculated bonds broken and formed (isolated molecules, 298.15 K, bond dissociation enthalpies in kJ/mol, ±1.8 kJ/mol)

NC1COO1 + hydrogen fluoride (F) -> NF + C1COO1; broken N-C in NC1COO1 390.6, F-H in hydrogen fluoride (F) 570.3; formed N-F in NF 291.8, C-H in C1COO1 400.5; ΔH 960.9 - 692.3 = 268.6 kJ/mol